Proton affinities, calculated (isolated molecules, 298.15 K, machine-learned potential, ±2 kJ/mol):

CC#Cc1cnc[nH]1:

ion formed,atom,proton affinity (kJ/mol)
CC#Cc1c[nH+]c[nH]1,N,953

CC(=O)Cc1cnc[nH]1:

ion formed,atom,proton affinity (kJ/mol)
CC(=O)Cc1c[nH+]c[nH]1,N,976
CC(=[OH+])Cc1cnc[nH]1,O,827

CC(=O)Nc1cnc[nH]1:

ion formed,atom,proton affinity (kJ/mol)
CC(=O)Nc1c[nH+]c[nH]1,N,966
CC(=[OH+])Nc1cnc[nH]1,O,850

CC(=O)Oc1cnc[nH]1:

ion formed,atom,proton affinity (kJ/mol)
CC(=O)Oc1c[nH+]c[nH]1,N,955
CC(=[OH+])Oc1cnc[nH]1,O,796

CC(C)(C)c1cnc[nH]1:

ion formed,atom,proton affinity (kJ/mol)
CC(C)(C)c1c[nH+]c[nH]1,N,973

CC(C)c1cnc[nH]1:

ion formed,atom,proton affinity (kJ/mol)
CC(C)c1c[nH+]c[nH]1,N,970

COc1ccc(-c2cnc[nH]2)cc1:

ion formed,atom,proton affinity (kJ/mol)
COc1ccc(-c2c[nH+]c[nH]2)cc1,N,974
C[OH+]c1ccc(-c2cnc[nH]2)cc1,O,780

CP(C)c1cnc[nH]1:

ion formed,atom,proton affinity (kJ/mol)
CP(C)c1c[nH+]c[nH]1,N,960
C[PH+](C)c1cnc[nH]1,P,931

CS(=O)(=O)c1cnc[nH]1:

ion formed,atom,proton affinity (kJ/mol)
CS(=O)(=O)c1c[nH+]c[nH]1,N,906
CS(=O)(=[OH+])c1cnc[nH]1,O,798

Cc1ccc(-c2cnc[nH]2)cc1:

ion formed,atom,proton affinity (kJ/mol)
Cc1ccc(-c2c[nH+]c[nH]2)cc1,N,970

ClCc1cnc[nH]1:

ion formed,atom,proton affinity (kJ/mol)
ClCc1c[nH+]c[nH]1,N,940

Clc1cnc[nH]1:

ion formed,atom,proton affinity (kJ/mol)
Clc1c[nH+]c[nH]1,N,923